Computed reaction enthalpies from bond strengths (gas phase, 298.15 K, bond dissociation enthalpies in kcal/mol, ±0.6 kcal/mol)

C#CC=COC + C → C#CC=CC + CO
Broken: C-O in C#CC=COC 103.5, C-H in C 104.7
Formed: C-C in C#CC=CC 104.5, O-H in CO 104.7
ΔH = 208.2 - 209.2 = -1.0 kcal/mol

C=C(C)COS(=O)(=O)c1ccccc1 + ClCl → O=S(=O)(OCCl)c1ccccc1 + C=C(C)Cl
Broken: C-C in C=C(C)COS(=O)(=O)c1ccccc1 100.0, Cl-Cl in ClCl 57.8
Formed: C-Cl in O=S(=O)(OCCl)c1ccccc1 83.3, C-Cl in C=C(C)Cl 94.0
ΔH = 157.8 - 177.3 = -19.5 kcal/mol

CCCN(C)C(=O)COC(C)=O + CCl → C + CC(=O)OCC(=O)N(C)CCCCl
Broken: H-C in CCCN(C)C(=O)COC(C)=O 101.6, C-Cl in CCl 83.6
Formed: H-C in C 104.7, C-Cl in CC(=O)OCC(=O)N(C)CCCCl 84.8
ΔH = 185.2 - 189.5 = -4.3 kcal/mol

Fc1cc(Cl)on1 + [H][H] → Cl + Fc1ccon1
Broken: Cl-C in Fc1cc(Cl)on1 99.5, H-H in [H][H] 104.1
Formed: Cl-H in Cl 103.0, C-H in Fc1ccon1 118.9
ΔH = 203.6 - 221.9 = -18.3 kcal/mol

C[Si](C)(C)C=CC(=O)CC(=O)O + Br → O=C(O)CC(=O)Br + C=C[Si](C)(C)C
Broken: C-C in C[Si](C)(C)C=CC(=O)CC(=O)O 94.5, Br-H in Br 87.2
Formed: C-Br in O=C(O)CC(=O)Br 68.2, C-H in C=C[Si](C)(C)C 107.0
ΔH = 181.7 - 175.2 = 6.5 kcal/mol

O=C(Cc1ccco1)C(O)Oc1ccccc1 + [H][H] → O=C(Cc1ccco1)C(O)O + c1ccccc1
Broken: O-C in O=C(Cc1ccco1)C(O)Oc1ccccc1 99.0, H-H in [H][H] 104.1
Formed: O-H in O=C(Cc1ccco1)C(O)O 103.1, C-H in c1ccccc1 112.6
ΔH = 203.1 - 215.7 = -12.6 kcal/mol